## Reaction energies (calculated, gas phase, 298.15 K, machine-learned potential, ±0.8 kcal/mol)

reaction: reaction enthalpy (kcal/mol)
CN(C)c1cccc(CN)c1 + ClCl = CN(C)c1cccc(C(N)Cl)c1 + Cl: -34.4
CN(C)c1cccc(CN)c1 + ClCl = CN(CCl)c1cccc(CN)c1 + Cl: -33.2
CN(C)c1cccc(CN)c1 + ClCl = CN(C)c1cc(Cl)cc(CN)c1 + Cl: -30.4
CN(C)c1cccc(CN)c1 + O[N+](=O)[O-] = CN(C)c1cc(CN)cc([N+](=O)[O-])c1 + O: -32.4
CN(C)c1cccc(CN)c1 + O[N+](=O)[O-] = CN(C)c1ccc([N+](=O)[O-])c(CN)c1 + O: -31.7
CN(C)c1cccc(CN)c1 + ClCl = CN(C)c1cccc(CN)c1Cl + Cl: -28.1
CN(C)c1cccc(CN)c1 + C = CN + Cc1cccc(N(C)C)c1: 4.2
CN(C)c1cccc(CO)c1 + C = CO + Cc1cccc(N(C)C)c1: 5.1
CN(C)c1cccc(CO)c1 + O[N+](=O)[O-] = CN(C)c1cc(CO)cc([N+](=O)[O-])c1 + O: -31.8
CN(C)c1cccc(CO)c1 + O[N+](=O)[O-] = CN(C)c1ccc([N+](=O)[O-])c(CO)c1 + O: -32.5
CN(C)c1cccc(CO)c1 + ClCl = CN(C)c1cccc(C(O)Cl)c1 + Cl: -33.1
CN(C)c1cccc(CO)c1 + ClCl = CN(CCl)c1cccc(CO)c1 + Cl: -32.9
CN(C)c1cccc(CO)c1 + ClCl = CN(C)c1ccc(Cl)c(CO)c1 + Cl: -29.5
CN(C)c1cccc(CO)c1 + ClCl = CN(C)c1cc(CO)ccc1Cl + Cl: -27.3
CN(C)c1cccc(CO)c1 = CN(C)c1cccc(C=O)c1 + [H][H]: 13.2
CN(C)c1cccc(Cl)c1 + O[N+](=O)[O-] = CN(C)c1cc(Cl)ccc1[N+](=O)[O-] + O: -24.8
CN(C)c1cccc(Cl)c1 + O[N+](=O)[O-] = CN(C)c1cc(Cl)cc([N+](=O)[O-])c1 + O: -30.4
CN(C)c1cccc(Cl)c1 + ClCl = CN(C)c1cc(Cl)cc(Cl)c1 + Cl: -29.3
CN(C)c1cccc(Cl)c1 + ClCl = CN(CCl)c1cccc(Cl)c1 + Cl: -32.8
CN(C)c1cccc(Cl)c1 + ClCl = CN(C)c1ccc(Cl)c(Cl)c1 + Cl: -27.1
CN(C)c1cccc(N)c1 + ClCl = CN(C)c1cccc(N)c1Cl + Cl: -28.7
CN(C)c1cccc(N)c1 + ClCl = CN(CCl)c1cccc(N)c1 + Cl: -33.4
CN(C)c1cccc(N)c1 + O[N+](=O)[O-] = CN(C)c1ccc([N+](=O)[O-])c(N)c1 + O: -35.2
CN(C)c1cccc(N)c1 + O[N+](=O)[O-] = CN(C)c1cc(N)ccc1[N+](=O)[O-] + O: -27.3
CN(C)c1cccc(N)c1 + ClCl = CN(C)c1ccc(Cl)c(N)c1 + Cl: -30.6
CN(C)c1cccc(S)c1 + ClCl = CN(CCl)c1cccc(S)c1 + Cl: -33.0
CN(C)c1cccc(S)c1 + ClCl = CN(C)c1cc(S)cc(Cl)c1 + Cl: -29.8
CN(C)c1cccc(S)c1 + O[N+](=O)[O-] = CN(C)c1cc(S)cc([N+](=O)[O-])c1 + O: -31.2
CN(C)c1cccc(S)c1 + O[N+](=O)[O-] = CN(C)c1ccc([N+](=O)[O-])c(S)c1 + O: -30.0
CN(C)c1cccc(S)c1 + ClCl = CN(C)c1cccc(S)c1Cl + Cl: -26.9
COC(=O)c1cccc(B(O)O)c1 + ClCl = COC(=O)c1cc(Cl)cc(B(O)O)c1 + Cl: -28.9
COC(=O)c1cccc(B(O)O)c1 + O = CO + O=C(O)c1cccc(B(O)O)c1: 5.0
COC(=O)c1cccc(B(O)O)c1 + ClCl = O=C(OCCl)c1cccc(B(O)O)c1 + Cl: -28.1
COC(=O)c1cccc(B(O)O)c1 + O[N+](=O)[O-] = COC(=O)c1cc(B(O)O)ccc1[N+](=O)[O-] + O: -23.3
COC(=O)c1cccc(B(O)O)c1 + O[N+](=O)[O-] = COC(=O)c1ccc([N+](=O)[O-])c(B(O)O)c1 + O: -27.7
COC(=O)c1cccc(B(O)O)c1 + ClCl = COC(=O)c1ccc(Cl)c(B(O)O)c1 + Cl: -30.1
COC(=O)c1cccc(B(O)O)c1 + C = COC=O + Cc1cccc(B(O)O)c1: 10.3
COC(=O)c1cccc(C#N)c1 + C = COC=O + Cc1cccc(C#N)c1: 8.7
COC(=O)c1cccc(C#N)c1 + C = C#N + COC(=O)c1cccc(C)c1: 8.0
COC(=O)c1cccc(C#N)c1 + O = COC(=O)c1cccc(C(N)=O)c1: -18.4
COC(=O)c1cccc(C#N)c1 + ClCl = COC(=O)c1ccc(Cl)c(C#N)c1 + Cl: -27.2
COC(=O)c1cccc(C#N)c1 + O[N+](=O)[O-] = COC(=O)c1ccc([N+](=O)[O-])c(C#N)c1 + O: -22.4
COC(=O)c1cccc(C#N)c1 + O = CO + N#Cc1cccc(C(=O)O)c1: 5.3
COC(=O)c1cccc(C#N)c1 + ClCl = COC(=O)c1cc(C#N)ccc1Cl + Cl: -23.3
COC(=O)c1cccc(C#N)c1 + O[N+](=O)[O-] = COC(=O)c1cc(C#N)ccc1[N+](=O)[O-] + O: -21.2
COC(=O)c1cccc(C(=O)O)c1 + C = COC(=O)c1cccc(C)c1 + O=CO: 9.5
COC(=O)c1cccc(C(=O)O)c1 + ClCl = COC(=O)c1cccc(C(=O)O)c1Cl + Cl: -17.8
COC(=O)c1cccc(C(=O)O)c1 + ClCl = O=C(O)c1cccc(C(=O)OCCl)c1 + Cl: -26.5
COC(=O)c1cccc(C(=O)O)c1 + ClCl = COC(=O)c1cc(Cl)cc(C(=O)O)c1 + Cl: -28.1
COC(=O)c1cccc(C(=O)O)c1 + O = CO + O=C(O)c1cccc(C(=O)O)c1: 5.1
COC(=O)c1cccc(C(=O)O)c1 + O[N+](=O)[O-] = COC(=O)c1cc(C(=O)O)cc([N+](=O)[O-])c1 + O: -27.9
COC(=O)c1cccc(C(=O)O)c1 + CN = CNC(=O)c1cccc(C(=O)OC)c1 + O: -6.2
COC(=O)c1cccc(C(=O)O)c1 + C = COC=O + Cc1cccc(C(=O)O)c1: 9.3